Calculated enthalpies of isomers (gas phase, 298.15 K):

C7H12O5S (±0.02 eV):

isomer: enthalpy above the lowest of these (eV)
COCC(=O)/C=C/[C@H](O)S(C)(=O)=O: 1.572
COC/C=C/C(=O)OCS(C)(=O)=O: 1.266
COCCC(=O)/C=C(\O)S(C)(=O)=O: 1.198
CS(=O)(=O)COC(=O)OCC1CC1: 0.992
CS(=O)(=O)OCC(=O)OCC1CC1: 0.849
C=C(C)COC(=O)OCS(C)(=O)=O: 0.638
CS(=O)(=O)C(=O)CCC(=O)CCO: 0.551
COC(=O)[C@H]1C[C@H](S(C)(=O)=O)CO1: 0.415
C[S@](=O)CC(=O)OC(=O)CCCO: 0.321
COC(=O)[C@H]1CO[C@H](S(C)(=O)=O)C1: 0.282
CC(=O)O[C@H](O)CC(=O)C[S@@](C)=O: 0.127
CS(=O)(=O)[C@H]1COC(=O)[C@@H]1CCO: 0.000

C11H14F3NOS (±0.012 eV):

C[S@](=O)[C@H](CN)Cc1ccc(C(F)(F)F)cc1: 0.010
C[S@](=O)[C@@H](CN)Cc1ccc(C(F)(F)F)cc1: 0.000

C15H24O3 (±0.012 eV):

O=C(OC1CCCC1)[C@H]1CC[C@@H]2CCCCO[C@H]21: 0.086
O=C(OC1CCCC1)[C@H]1CC[C@H]2CCCCO[C@H]21: 0.076
O=C(OC1CCCC1)[C@H]1CC[C@H]2CCCCO[C@@H]21: 0.072
O=C(OC1CCCC1)[C@H]1CC[C@@H]2CCCCO[C@@H]21: 0.000

C13H23NOS (±0.011 eV):

NC(=O)[C@H]1CC[C@H](CCC[C@@H]2C[C@@H](S)C2)C1: 0.065
NC(=O)[C@H]1CC[C@@H](CCC[C@@H]2C[C@@H](S)C2)C1: 0.062
NC(=O)[C@H]1CC[C@@H](CCC[C@@H]2C[C@H](S)C2)C1: 0.030
NC(=O)[C@H]1CC[C@H](CCC[C@@H]2C[C@H](S)C2)C1: 0.000

C13H20FN3OS (±0.013 eV):

CCO[C@H]1CSC[C@H]1CN(CN)c1ncccc1F: 0.007
CCO[C@H]1CSC[C@@H]1CN(CN)c1ncccc1F: 0.000

C4H6BrNO2 (±0.008 eV):

O=[N+]([O-])C/C=C\CBr: 0.051
O=[N+]([O-])C/C=C/CBr: 0.000

C6H10O2 (±0.008 eV):

C=CC[C@H]1O[C@@H]1OC: 0.002
C=CC[C@H]1O[C@H]1OC: 0.000

C10H10N2 (±0.02 eV):

C[C@H]1N[C@@H]1c1ccc(C#N)cc1: 1.075
N#CCC(=N)Cc1ccccc1: 0.468
Nc1ccc(-c2ccccc2)[nH]1: 0.000